Conformers of COCn1cc(/C(=N/O)OC(=O)C2CCCC2)nn1, computed (gas phase, atoms numbered as in the SMILES, hydrogens last, ±0.4 kJ/mol)

conformer  shape                                                                                       relative energy (kJ/mol)
1          C1-O2-C3-N4 69°; O2-C3-N4-C5 68°; C5-C6-C7-N8 -7°; C7-N8-O9-H26 -179°; C6-C7-O10-C11 -72°   0.00
2          C1-O2-C3-N4 69°; O2-C3-N4-C5 69°; C5-C6-C7-N8 -11°; C7-N8-O9-H26 -179°; C6-C7-O10-C11 -75°  2.15
3          C1-O2-C3-N4 67°; O2-C3-N4-C5 67°; C5-C6-C7-N8 12°; C7-N8-O9-H26 -180°; C6-C7-O10-C11 71°    2.61
4          C1-O2-C3-N4 68°; O2-C3-N4-C5 -96°; C5-C6-C7-N8 14°; C7-N8-O9-H26 180°; C6-C7-O10-C11 66°    7.47